Calculated reaction enthalpies from bond strengths (gas phase, 298.15 K, bond dissociation enthalpies in kcal/mol, machine-learned potential, ±0.6 kcal/mol)

COC(=O)COC(=O)C(O)C(=O)OC + hydrogen sulfide (S) -> COC(=O)COC(=O)C(O)S + methyl formate (COC=O)
Broken: C-C in COC(=O)COC(=O)C(O)C(=O)OC 75.4, S-H in hydrogen sulfide (S) 90.9
Formed: C-S in COC(=O)COC(=O)C(O)S 59.3, C-H in methyl formate (COC=O) 99.4
ΔH = 166.3 - 158.7 = 7.6 kcal/mol